Conformers (calculated, gas phase, atoms numbered as in the SMILES, hydrogens last, from a machine-learned potential, ±0.1 kcal/mol)

COC[C@@H]1C(=O)N[C@H]1c1ccc(OC)cc1:

conformer: shape, relative energy (kcal/mol)
- 1: C1-O2-C3-C4 -174°; O2-C3-C4-C5 54°; N7-C8-C9-C10 33°; C11-C12-O13-C14 179°, 0.00
- 2: C1-O2-C3-C4 -174°; O2-C3-C4-C5 54°; N7-C8-C9-C10 -155°; C11-C12-O13-C14 180°, 0.03
- 3: C1-O2-C3-C4 -180°; O2-C3-C4-C5 168°; N7-C8-C9-C10 -163°; C11-C12-O13-C14 -179°, 0.30
- 4: C1-O2-C3-C4 -103°; O2-C3-C4-C5 51°; N7-C8-C9-C10 34°; C11-C12-O13-C14 180°, 0.68

COC[C@@H]1C(=O)N[C@H]1c1ccccc1:

- 1: C1-O2-C3-C4 -173°; O2-C3-C4-C5 54°; N7-C8-C9-C10 29°, 0.00
- 2: C1-O2-C3-C4 179°; O2-C3-C4-C5 167°; N7-C8-C9-C10 13°, 0.30
- 3: C1-O2-C3-C4 71°; O2-C3-C4-C5 161°; N7-C8-C9-C10 15°, 0.82

COC[C@@H]1C(=O)N[C@@H]1c1cccs1:

- 1: C1-O2-C3-C4 -171°; O2-C3-C4-C5 180°; N7-C8-C9-C10 171°, 0.00
- 2: C1-O2-C3-C4 -171°; O2-C3-C4-C5 179°; N7-C8-C9-C10 -15°, 0.17
- 3: C1-O2-C3-C4 -170°; O2-C3-C4-C5 176°; N7-C8-C9-C10 -21°, 0.20
- 4: C1-O2-C3-C4 169°; O2-C3-C4-C5 33°; N7-C8-C9-C10 -19°, 1.66

COC[C@@H]1C(=O)N[C@H]1c1cccs1:

- 1: C1-O2-C3-C4 -173°; O2-C3-C4-C5 54°; N7-C8-C9-C10 -147°, 0.00
- 2: C1-O2-C3-C4 180°; O2-C3-C4-C5 168°; N7-C8-C9-C10 15°, 0.91
- 3: C1-O2-C3-C4 -106°; O2-C3-C4-C5 50°; N7-C8-C9-C10 18°, 1.29
- 4: C1-O2-C3-C4 71°; O2-C3-C4-C5 161°; N7-C8-C9-C10 15°, 1.42

COC[C@@H]1NC(=O)[C@@H]1C1CC1:

- 1: C1-O2-C3-C4 178°; O2-C3-C4-N5 -71°; C6-C8-C9-C10 -24°, 0.00
- 2: C1-O2-C3-C4 -177°; O2-C3-C4-N5 177°; C6-C8-C9-C10 48°, 0.53
- 3: C1-O2-C3-C4 178°; O2-C3-C4-N5 -70°; C6-C8-C9-C10 96°, 0.92

COC[C@@H]1NC(=O)[C@@H]1CC#N:

- 1: C1-O2-C3-C4 176°; O2-C3-C4-N5 50°; C6-C8-C9-C10 -163°, 0.00
- 2: C1-O2-C3-C4 -180°; O2-C3-C4-N5 -66°; C6-C8-C9-C10 -169°, 0.09
- 3: C1-O2-C3-C4 -178°; O2-C3-C4-N5 170°; C6-C8-C9-C10 174°, 1.55